A molecule relaxed and distorted: computed positions (Å); atoms in the order of the SMILES, hydrogens last

CC(C)[C@H]1C=C(CCO)C1

Relaxed:
{"atoms": ["C", "C", "C", "C", "C", "C", "C", "C", "O", "C", "H", "H", "H", "H", "H", "H", "H", "H", "H", "H", "H", "H", "H", "H", "H", "H"],
 "positions": [[1.413, 2.735, -0.355], [1.612, 1.225, -0.288], [2.697, 0.78, -1.261], [0.306, 0.501, -0.573], [0.27, -0.996, -0.336], [-0.664, -0.927, 0.629], [-1.407, -1.929, 1.437], [-2.818, -2.122, 0.888], [-2.804, -2.637, -0.43], [-0.788, 0.584, 0.544], [1.111, 3.031, -1.361], [0.642, 3.067, 0.339], [2.336, 3.262, -0.115], [1.922, 0.954, 0.727], [2.406, 1.016, -2.287], [2.873, -0.293, -1.199], [3.639, 1.289, -1.057], [-0.068, 0.804, -1.556], [0.811, -1.824, -0.775], [-1.474, -1.6, 2.476], [-0.885, -2.887, 1.414], [-3.363, -1.172, 0.927], [-3.362, -2.846, 1.491], [-2.183, -2.107, -0.938], [-1.757, 0.968, 0.223], [-0.47, 1.123, 1.438]]}

0.476 eV higher:
{"atoms": ["C", "C", "C", "C", "C", "C", "C", "C", "O", "C", "H", "H", "H", "H", "H", "H", "H", "H", "H", "H", "H", "H", "H", "H", "H", "H"],
 "positions": [[1.407, 2.736, -0.36], [1.638, 1.226, -0.291], [2.698, 0.778, -1.264], [0.317, 0.458, -0.581], [0.281, -1.01, -0.333], [-0.677, -0.937, 0.585], [-1.359, -1.911, 1.411], [-2.761, -2.141, 0.907], [-2.785, -2.647, -0.392], [-0.783, 0.585, 0.558], [1.109, 3.033, -1.319], [0.662, 3.073, 0.318], [2.319, 3.252, -0.098], [1.942, 0.964, 0.723], [2.373, 1.01, -2.26], [2.859, -0.265, -1.187], [3.621, 1.284, -1.06], [-0.057, 0.788, -1.598], [0.794, -1.802, -0.791], [-1.483, -1.612, 2.472], [-0.937, -2.896, 1.407], [-3.363, -1.134, 0.899], [-3.365, -2.87, 1.525], [-2.182, -2.107, -0.928], [-1.751, 0.935, 0.241], [-0.5, 1.049, 1.473]]}